# Electron affinities of radicals, computed (gas phase, 298.15 K, ±2 kJ/mol)

| radical | anion | electron affinity (kJ/mol) |
| --- | --- | --- |
| COCC(O)CP([O])(=O)O | COCC(O)CP(=O)([O-])O | 421 |
| O=C[CH]C=CC(=O)CC(F)(F)F | O=C[CH-]C=CC(=O)CC(F)(F)F | 281 |
| O=CCC=CC(=O)[CH]C(F)(F)F | O=CCC=CC(=O)[CH-]C(F)(F)F | 294 |
| [CH2]C(=O)NCC(C)(C)[N+](=O)[O-] | [CH2-]C(=O)NCC(C)(C)[N+](=O)[O-] | 178 |
| CC(=O)[N]CC(C)(C)[N+](=O)[O-] | CC(=O)[N-]CC(C)(C)[N+](=O)[O-] | 307 |